Geometry (computed, gas phase, Å, at the energy minimum)

CN(Cc1cccs1)C(=O)COC(F)(F)F, C9H10F3NO2S

26
CN(Cc1cccs1)C(=O)COC(F)(F)F
C 1.40 0.74 0.13
N 0.43 -0.07 -0.58
C -0.31 0.60 -1.65
C -1.44 1.44 -1.13
C -2.64 1.02 -0.64
C -3.47 2.09 -0.21
C -2.88 3.31 -0.38
S -1.32 3.16 -1.06
C 0.01 -1.30 -0.22
O -0.97 -1.84 -0.70
C 0.81 -2.04 0.84
O 2.20 -2.05 0.46
C 3.03 -2.52 1.39
F 3.04 -1.76 2.49
F 2.72 -3.76 1.78
F 4.25 -2.53 0.89
H 2.28 0.92 -0.49
H 1.72 0.26 1.04
H 0.95 1.70 0.39
H -0.70 -0.17 -2.30
H 0.40 1.22 -2.20
H -2.91 -0.03 -0.60
H -4.46 1.96 0.20
H -3.28 4.28 -0.15
H 0.43 -3.05 0.88
H 0.70 -1.56 1.82

Rotational constants (GHz): 1.254, 0.189, 0.179

CN(Cc1cccs1)C(=O)Cc1cccs1, C12H13NOS2

29
CN(Cc1cccs1)C(=O)Cc1cccs1
C -1.66 -1.17 -0.54
N -0.32 -1.41 -1.04
C 0.47 -2.42 -0.33
C 1.10 -1.87 0.92
C 2.32 -1.26 1.03
C 2.57 -0.78 2.34
C 1.54 -1.02 3.20
S 0.26 -1.85 2.42
C 0.39 -0.52 -1.79
O 1.58 -0.67 -2.03
C -0.35 0.71 -2.31
C -0.66 1.68 -1.20
C -1.80 2.42 -1.04
C -1.77 3.24 0.12
C -0.61 3.09 0.83
S 0.45 1.97 0.08
H -2.24 -0.61 -1.27
H -2.14 -2.13 -0.38
H -1.65 -0.61 0.40
H 1.25 -2.76 -1.00
H -0.19 -3.25 -0.10
H 2.99 -1.16 0.19
H 3.48 -0.27 2.64
H 1.46 -0.77 4.25
H 0.32 1.16 -3.04
H -1.27 0.44 -2.81
H -2.63 2.38 -1.73
H -2.57 3.89 0.43
H -0.32 3.58 1.74

Rotational constants (GHz): 0.643, 0.366, 0.303

CN(Cc1ccncc1)C(=O)CCF, C10H13FN2O

27
CN(Cc1ccncc1)C(=O)CCF
C 0.72 -1.59 0.98
N 0.35 -0.19 1.05
C -1.07 0.09 1.18
C -1.82 -0.16 -0.10
C -2.66 -1.25 -0.24
C -3.30 -1.46 -1.46
N -3.14 -0.67 -2.52
C -2.33 0.38 -2.37
C -1.65 0.68 -1.20
C 1.19 0.84 0.74
O 0.79 1.99 0.66
C 2.66 0.51 0.53
C 3.43 1.77 0.24
F 4.76 1.43 0.03
H 1.79 -1.71 1.03
H 0.36 -2.05 0.05
H 0.27 -2.12 1.82
H -1.16 1.14 1.47
H -1.46 -0.54 1.98
H -2.84 -1.94 0.58
H -3.96 -2.31 -1.60
H -2.22 1.02 -3.24
H -1.01 1.54 -1.13
H 2.77 -0.18 -0.31
H 3.07 0.02 1.41
H 3.07 2.27 -0.66
H 3.39 2.47 1.07

Rotational constants (GHz): 1.467, 0.316, 0.295